Interaction energies (computed, gas phase, molecules kept rigid in the shapes that they have in contact, zero with the same shapes far apart, ±0.004 eV):

**CCCC(C)=O and c1cc[nH]c1, O···H**

distance (Å): interaction energy (eV)
1.57: -0.122
1.77: -0.276
1.97: -0.310
2.17: -0.293
2.37: -0.258
2.67: -0.202
2.97: -0.155
3.47: -0.100
3.97: -0.066
4.97: -0.033
5.97: -0.018
7.97: -0.008

**[Br-] and CCO, Br···H**

1.93: -0.471
2.13: -0.645
2.33: -0.684
2.53: -0.660
2.73: -0.608
3.03: -0.518
3.33: -0.434
3.83: -0.321
4.33: -0.243
5.33: -0.149
6.33: -0.098
8.33: -0.054

**C[C@@H](F)[SiH3] and CC(C)=O, F···C**

2.53: -0.105
2.73: -0.199
2.93: -0.220
3.13: -0.209
3.33: -0.185
3.63: -0.146
3.93: -0.112
4.43: -0.073
4.93: -0.048
5.93: -0.024
6.93: -0.014
8.93: -0.006